**Calculated conformers (gas phase, atoms numbered as in the SMILES, hydrogens last, from a machine-learned potential, ±0.004 eV)**

CN(C)[C@H]1C(=O)NC(=O)[C@@H]1N

conformer	shape	energy above the lowest (eV)
1	C1-N2-C4-C5 -46°; C8-C10-N11-H21 168°	0.000
2	C1-N2-C4-C5 66°; C8-C10-N11-H21 55°	0.055
3	C1-N2-C4-C5 173°; C8-C10-N11-H21 57°	0.075
4	C1-N2-C4-C5 -57°; C8-C10-N11-H21 -173°	0.215

CN(C)[C@H]1C(=O)NC(=O)[C@H]1Oc1ccccc1

conformer	shape	energy above the lowest (eV)
1	C1-N2-C4-C5 -49°; C8-C10-O11-C12 -167°; C10-O11-C12-C13 0°	0.000
2	C1-N2-C4-C5 -41°; C8-C10-O11-C12 -97°; C10-O11-C12-C13 -153°	0.063
3	C1-N2-C4-C5 -41°; C8-C10-O11-C12 -94°; C10-O11-C12-C13 25°	0.063
4	C1-N2-C4-C5 176°; C8-C10-O11-C12 -91°; C10-O11-C12-C13 18°	0.072

CN(C)[C@H]1C(=O)NC(=O)[C@@H]1Oc1ccccc1

conformer	shape	energy above the lowest (eV)
1	C1-N2-C4-C5 -49°; C8-C10-O11-C12 169°; C10-O11-C12-C13 7°	0.000
2	C1-N2-C4-C5 68°; C8-C10-O11-C12 96°; C10-O11-C12-C13 153°	0.027
3	C1-N2-C4-C5 -59°; C8-C10-O11-C12 96°; C10-O11-C12-C13 -27°	0.044
4	C1-N2-C4-C5 -51°; C8-C10-O11-C12 89°; C10-O11-C12-C13 164°	0.062

CN(C)[C@H]1C(=O)NC(=O)[C@H]1[S@](C)=O

conformer	shape	energy above the lowest (eV)
1	C1-N2-C4-C5 84°; C8-C10-S11-C12 -64°	0.000
2	C1-N2-C4-C5 81°; C8-C10-S11-C12 177°	0.109
3	C1-N2-C4-C5 -57°; C8-C10-S11-C12 -65°	0.113